Electron affinities of radicals, computed (isolated molecules, 298.15 K, ±0.7 kcal/mol)

radical	anion	electron affinity (kcal/mol)
Cc1nsc2cc(C(=O)[N]c3nnno3)c(OCC(C)C)nc12	Cc1nsc2cc(C(=O)[N-]c3nnno3)c(OCC(C)C)nc12	97.5
Cc1ocnc1OC12NCCCC1CCCC2B([O])O	Cc1ocnc1OC12NCCCC1CCCC2B([O-])O	78.3
Cc1onc(F)c1CC1CCC1[CH]C(=O)c1cnn[nH]1	Cc1onc(F)c1CC1CCC1[CH-]C(=O)c1cnn[nH]1	68.7
Cc1onc(F)c1CC1CCC1CC(=O)C1=CN=N[N]1	Cc1onc(F)c1CC1CCC1CC(=O)c1cnn[n-]1	97.1
[CH2]S(=O)(=O)c1noc(C)c1CN	[CH2-]S(=O)(=O)c1noc(C)c1CN	63.7
Cc1onc(S(C)(=O)=O)c1C[NH]	Cc1onc(S(C)(=O)=O)c1C[NH-]	40.2
Cc1oncc1C[O]	Cc1oncc1C[O-]	53.5